# Bond dissociation enthalpies of C=NOC(=O)CSC (calculated, isolated molecules, 298.15 K, machine-learned potential, ±1.9 kJ/mol)

{"bond": "C-H", "radicals_formed": "[CH]=NOC(=O)CSC + hydrogen atom ([H])", "bond_dissociation_enthalpy_kj_per_mol": 438.1}
{"bond": "C-H", "radicals_formed": "[CH2]SCC(=O)ON=C + hydrogen atom ([H])", "bond_dissociation_enthalpy_kj_per_mol": 395.9}
{"bond": "C-H", "radicals_formed": "C=NOC(=O)[CH]SC + hydrogen atom ([H])", "bond_dissociation_enthalpy_kj_per_mol": 357.6}
{"bond": "C-C", "radicals_formed": "C=NO[C]=O + [CH2]SC", "bond_dissociation_enthalpy_kj_per_mol": 345.3}
{"bond": "C-S", "radicals_formed": "C=NOC(=O)C[S] + methyl radical ([CH3])", "bond_dissociation_enthalpy_kj_per_mol": 314.2}
{"bond": "C-O", "radicals_formed": "C=N[O] + CSC[C]=O", "bond_dissociation_enthalpy_kj_per_mol": 297.8}
{"bond": "C-S", "radicals_formed": "[CH2]C(=O)ON=C + C[S]", "bond_dissociation_enthalpy_kj_per_mol": 285.8}
{"bond": "N-O", "radicals_formed": "C=[N] + CSCC([O])=O", "bond_dissociation_enthalpy_kj_per_mol": 195.3}